Conformers (computed, gas phase, atoms numbered as in the SMILES, hydrogens last, from a machine-learned potential, ±0.4 kJ/mol)

CC(=O)OCNS(=O)(=O)CS:

conformer	shape	relative energy (kJ/mol)
1	C1-C2-O4-C5 179°; C2-O4-C5-N6 -67°; O4-C5-N6-S7 -70°; C5-N6-S7-O8 -26°; N6-S7-C10-S11 -61°	0.0
2	C1-C2-O4-C5 179°; C2-O4-C5-N6 -67°; O4-C5-N6-S7 -72°; C5-N6-S7-O8 119°; N6-S7-C10-S11 -175°; hydrogen bond N6-H···O3 2.30 Å	6.0
3	C1-C2-O4-C5 179°; C2-O4-C5-N6 -67°; O4-C5-N6-S7 -73°; C5-N6-S7-O8 124°; N6-S7-C10-S11 178°	6.4
4	C1-C2-O4-C5 168°; C2-O4-C5-N6 -123°; O4-C5-N6-S7 71°; C5-N6-S7-O8 -13°; N6-S7-C10-S11 -62°	8.8
5	C1-C2-O4-C5 179°; C2-O4-C5-N6 80°; O4-C5-N6-S7 -130°; C5-N6-S7-O8 -12°; N6-S7-C10-S11 -177°	9.2

O=C[C@H]1CCC=C1C1CC1:

conformer	shape	relative energy (kJ/mol)
1	O1-C2-C3-C4 -3°; C6-C7-C8-C9 13°	0.0
2	O1-C2-C3-C4 142°; C6-C7-C8-C9 -17°	0.5
3	O1-C2-C3-C4 9°; C6-C7-C8-C9 -126°	3.2
4	O1-C2-C3-C4 -2°; C6-C7-C8-C9 -24°	3.5